# Calculated bonds broken and formed (gas phase, 298.15 K, bond dissociation enthalpies in kJ/mol, ±1.9 kJ/mol)

C=CC(C)(C)CC + hydrogen chloride, Cl → C=CC(C)(C)Cl + ethane, CC
Broken: C-C in C=CC(C)(C)CC 299.6, Cl-H in hydrogen chloride, Cl 431.1
Formed: C-Cl in C=CC(C)(C)Cl 292.8, C-H in ethane, CC 422.8
ΔH = 730.7 - 715.6 = 15.1 kJ/mol